**Computed acidities (gas phase, 298.15 K, from a machine-learned potential, ±0.02 eV)**

O=C(O)c1cccc(CCCl)c1

ion formed               atom  deprotonation enthalpy (eV)
O=C([O-])c1cccc(CCCl)c1  O     14.592

O=C(O)c1cccc(CCF)c1

ion formed              atom  deprotonation enthalpy (eV)
O=C([O-])c1cccc(CCF)c1  O     14.617

O=C(O)c1cccc(CCS)c1

ion formed              atom  deprotonation enthalpy (eV)
O=C([O-])c1cccc(CCS)c1  O     14.642
O=C(O)c1cccc(CC[S-])c1  S     15.072

O=CCCc1cccc(C(F)(F)F)c1

ion formed                   atom  deprotonation enthalpy (eV)
O=C[CH-]Cc1cccc(C(F)(F)F)c1  C     15.288

O=CCCc1cccc(C2CC2)c1

ion formed                atom  deprotonation enthalpy (eV)
O=C[CH-]Cc1cccc(C2CC2)c1  C     15.478

O=CCCc1cccc(C=O)c1

ion formed              atom  deprotonation enthalpy (eV)
O=C[CH-]Cc1cccc(C=O)c1  C     15.272

O=CCCc1cccc(CO)c1

ion formed             atom  deprotonation enthalpy (eV)
O=C[CH-]Cc1cccc(CO)c1  C     15.322
O=CCCc1cccc(C[O-])c1   O     15.870

O=CCCc1cccc(Cl)c1

ion formed             atom  deprotonation enthalpy (eV)
O=C[CH-]Cc1cccc(Cl)c1  C     15.371